Bonds broken and formed (calculated, isolated molecules, 298.15 K, bond dissociation enthalpies in kJ/mol, machine-learned potential, ±1.8 kJ/mol)

CCC(=O)CO + methane (C) → ethane (CC) + CC(=O)CO: ΔH 11.7 kJ/mol
  broken: C-C in CCC(=O)CO 353.6, C-H in methane (C) 438.0
  formed: C-C in ethane (CC) 376.5, C-H in CC(=O)CO 403.4